Conformers, calculated (isolated molecules, atoms numbered as in the SMILES, hydrogens last, from a machine-learned potential, ±0.4 kJ/mol)

CCO[C@]1(C(F)F)C[C@@H](S[C@H]2CC[C@@H]2OC(F)(F)F)SO1

{"conformer": "1", "shape": "C1-C2-O3-C4 -153°; C2-O3-C4-C5 -70°; O3-C4-C5-F6 -58°; C8-C9-S10-C11 -87°; C9-S10-C11-C12 -168°", "relative_energy_kj_per_mol": 0.00}
{"conformer": "2", "shape": "C1-C2-O3-C4 -164°; C2-O3-C4-C5 -60°; O3-C4-C5-F6 -170°; C8-C9-S10-C11 179°; C9-S10-C11-C12 58°", "relative_energy_kj_per_mol": 3.36}
{"conformer": "3", "shape": "C1-C2-O3-C4 127°; C2-O3-C4-C5 -77°; O3-C4-C5-F6 56°; C8-C9-S10-C11 -82°; C9-S10-C11-C12 -176°", "relative_energy_kj_per_mol": 3.82}
{"conformer": "4", "shape": "C1-C2-O3-C4 -156°; C2-O3-C4-C5 -72°; O3-C4-C5-F6 -171°; C8-C9-S10-C11 -104°; C9-S10-C11-C12 -62°", "relative_energy_kj_per_mol": 5.36}
{"conformer": "5", "shape": "C1-C2-O3-C4 -154°; C2-O3-C4-C5 -69°; O3-C4-C5-F6 61°; C8-C9-S10-C11 -85°; C9-S10-C11-C12 -171°", "relative_energy_kj_per_mol": 6.60}

CCO[C@]1(C(F)F)CC[C@]2(S(N)(=O)=O)CCN[C@H]21

{"conformer": "1", "shape": "C1-C2-O3-C4 163°; C2-O3-C4-C5 57°; O3-C4-C5-F6 42°; C9-C10-S11-N12 179°; C10-S11-N12-H29 -73°", "relative_energy_kj_per_mol": 0.00}
{"conformer": "2", "shape": "C1-C2-O3-C4 -168°; C2-O3-C4-C5 -66°; O3-C4-C5-F6 72°; C9-C10-S11-N12 174°; C10-S11-N12-H29 -47°; hydrogen bond N12-H···N17 2.18 Å", "relative_energy_kj_per_mol": 1.57}
{"conformer": "3", "shape": "C1-C2-O3-C4 165°; C2-O3-C4-C5 56°; O3-C4-C5-F6 42°; C9-C10-S11-N12 -75°; C10-S11-N12-H29 -111°", "relative_energy_kj_per_mol": 3.96}
{"conformer": "4", "shape": "C1-C2-O3-C4 164°; C2-O3-C4-C5 57°; O3-C4-C5-F6 -79°; C9-C10-S11-N12 -65°; C10-S11-N12-H29 115°", "relative_energy_kj_per_mol": 7.75}
{"conformer": "5", "shape": "C1-C2-O3-C4 -116°; C2-O3-C4-C5 69°; O3-C4-C5-F6 48°; C9-C10-S11-N12 -76°; C10-S11-N12-H29 -110°", "relative_energy_kj_per_mol": 10.45}

CCO[C@]1(C(F)F)CC[C@]2(S(N)(=O)=O)CCN[C@@H]21

{"conformer": "1", "shape": "C1-C2-O3-C4 -176°; C2-O3-C4-C5 -39°; O3-C4-C5-F6 -57°; C9-C10-S11-N12 52°; C10-S11-N12-H29 -118°", "relative_energy_kj_per_mol": 0.00}
{"conformer": "2", "shape": "C1-C2-O3-C4 -163°; C2-O3-C4-C5 -59°; O3-C4-C5-F6 70°; C9-C10-S11-N12 -180°; C10-S11-N12-H29 121°", "relative_energy_kj_per_mol": 1.23}
{"conformer": "3", "shape": "C1-C2-O3-C4 169°; C2-O3-C4-C5 64°; O3-C4-C5-F6 -76°; C9-C10-S11-N12 176°; C10-S11-N12-H29 -113°", "relative_energy_kj_per_mol": 3.31}
{"conformer": "4", "shape": "C1-C2-O3-C4 168°; C2-O3-C4-C5 54°; O3-C4-C5-F6 -75°; C9-C10-S11-N12 -65°; C10-S11-N12-H29 118°; hydrogen bond N17-H···O3 2.05 Å", "relative_energy_kj_per_mol": 4.59}
{"conformer": "5", "shape": "C1-C2-O3-C4 113°; C2-O3-C4-C5 -67°; O3-C4-C5-F6 -53°; C9-C10-S11-N12 -58°; C10-S11-N12-H29 -117°", "relative_energy_kj_per_mol": 7.15}

CCO[C@]1(C(F)F)CC[C@@]2(S(N)(=O)=O)CCN[C@H]21

{"conformer": "1", "shape": "C1-C2-O3-C4 169°; C2-O3-C4-C5 60°; O3-C4-C5-F6 43°; C9-C10-S11-N12 -47°; C10-S11-N12-H29 160°", "relative_energy_kj_per_mol": 0.00}
{"conformer": "2", "shape": "C1-C2-O3-C4 -169°; C2-O3-C4-C5 -59°; O3-C4-C5-F6 71°; C9-C10-S11-N12 66°; C10-S11-N12-H29 -120°", "relative_energy_kj_per_mol": 0.54}
{"conformer": "3", "shape": "C1-C2-O3-C4 -166°; C2-O3-C4-C5 -56°; O3-C4-C5-F6 -49°; C9-C10-S11-N12 70°; C10-S11-N12-H29 115°", "relative_energy_kj_per_mol": 2.15}
{"conformer": "4", "shape": "C1-C2-O3-C4 164°; C2-O3-C4-C5 77°; O3-C4-C5-F6 175°; C9-C10-S11-N12 67°; C10-S11-N12-H29 117°", "relative_energy_kj_per_mol": 3.36}
{"conformer": "5", "shape": "C1-C2-O3-C4 -169°; C2-O3-C4-C5 -59°; O3-C4-C5-F6 -170°; C9-C10-S11-N12 66°; C10-S11-N12-H29 119°", "relative_energy_kj_per_mol": 5.72}

CCO[C@]1(C(F)F)N[C@H](S)C[C@]1(C#CNC(=O)c1ncn[nH]1)OC

{"conformer": "1", "shape": "C1-C2-O3-C4 -169°; C2-O3-C4-C5 165°; O3-C4-C5-F6 -65°; N8-C9-S10-H33 -57°; C14-N15-C16-O17 0°", "relative_energy_kj_per_mol": 0.00}
{"conformer": "2", "shape": "C1-C2-O3-C4 -132°; C2-O3-C4-C5 170°; O3-C4-C5-F6 -171°; N8-C9-S10-H33 -55°; C14-N15-C16-O17 -2°", "relative_energy_kj_per_mol": 14.29}
{"conformer": "3", "shape": "C1-C2-O3-C4 160°; C2-O3-C4-C5 67°; O3-C4-C5-F6 -70°; N8-C9-S10-H33 -69°; C14-N15-C16-O17 1°", "relative_energy_kj_per_mol": 14.89}
{"conformer": "4", "shape": "C1-C2-O3-C4 148°; C2-O3-C4-C5 80°; O3-C4-C5-F6 -166°; N8-C9-S10-H33 69°; C14-N15-C16-O17 1°", "relative_energy_kj_per_mol": 17.27}
{"conformer": "5", "shape": "C1-C2-O3-C4 162°; C2-O3-C4-C5 167°; O3-C4-C5-F6 -169°; N8-C9-S10-H33 71°; C14-N15-C16-O17 2°", "relative_energy_kj_per_mol": 25.14}

CCO[C@]1(C(F)F)N[C@@H](S)C[C@@]1(C#CNC(=O)c1ncn[nH]1)OC

{"conformer": "1", "shape": "C1-C2-O3-C4 -170°; C2-O3-C4-C5 -55°; O3-C4-C5-F6 -171°; N8-C9-S10-H33 53°; C14-N15-C16-O17 0°", "relative_energy_kj_per_mol": 0.00}
{"conformer": "2", "shape": "C1-C2-O3-C4 161°; C2-O3-C4-C5 67°; O3-C4-C5-F6 43°; N8-C9-S10-H33 -100°; C14-N15-C16-O17 0°", "relative_energy_kj_per_mol": 7.38}
{"conformer": "3", "shape": "C1-C2-O3-C4 -172°; C2-O3-C4-C5 80°; O3-C4-C5-F6 79°; N8-C9-S10-H33 -69°; C14-N15-C16-O17 0°", "relative_energy_kj_per_mol": 8.41}
{"conformer": "4", "shape": "C1-C2-O3-C4 -154°; C2-O3-C4-C5 -71°; O3-C4-C5-F6 59°; N8-C9-S10-H33 -161°; C14-N15-C16-O17 1°", "relative_energy_kj_per_mol": 14.46}
{"conformer": "5", "shape": "C1-C2-O3-C4 114°; C2-O3-C4-C5 -51°; O3-C4-C5-F6 67°; N8-C9-S10-H33 -69°; C14-N15-C16-O17 -1°", "relative_energy_kj_per_mol": 17.72}